Calculated positions (Å), relaxed molecules. Atoms in the order of the SMILES, hydrogens last

{"atoms": ["C", "C", "C", "C", "B", "O", "O", "C", "O", "S", "C", "O", "O", "H", "H", "H", "H", "H", "H", "H", "H", "H"],
 "positions": [[3.095, -0.071, 1.904], [2.482, 0.41, 0.811], [1.107, 0.053, 0.548], [0.342, 0.449, -0.509], [0.806, 1.398, -1.687], [-0.019, 1.734, -2.705], [2.074, 1.898, -1.687], [-1.036, -0.046, -0.567], [-1.841, 0.196, -1.447], [-1.687, -1.135, 0.782], [-3.346, -1.404, 0.246], [-0.98, -2.383, 0.733], [-1.715, -0.375, 1.999], [4.122, 0.176, 2.128], [2.574, -0.723, 2.592], [2.995, 1.061, 0.121], [0.678, -0.603, 1.296], [-0.886, 1.322, -2.601], [2.214, 2.453, -2.458], [-3.341, -1.899, -0.719], [-3.767, -2.051, 1.013], [-3.872, -0.458, 0.205]]}

Bonds of each atom but hydrogen, with their lengths:
C1: C2 1.342, H14 1.080, H15 1.082
C2: C1 1.342, C3 1.445, H16 1.078
C3: C2 1.445, C4 1.364, H17 1.083
C4: C3 1.364, B5 1.582, C8 1.465
B5: C4 1.582, O6 1.353, O7 1.363
O6: B5 1.353, H18 0.966
O7: B5 1.363, H19 0.960
C8: C4 1.465, O9 1.217, S10 1.852
O9: C8 1.217
S10: C8 1.852, C11 1.764, O12 1.435, O13 1.435
C11: S10 1.764, H20 1.085, H21 1.088, H22 1.083
O12: S10 1.435
O13: S10 1.435

Double bonds: C1=C2, C3=C4, C8=O9, S10=O12, S10=O13

SMILES: C=C/C=C(\B(O)O)C(=O)S(C)(=O)=O

---

{"atoms": ["C", "C", "O", "O", "C", "C", "O", "N", "O", "H", "H", "H", "H", "H"],
 "positions": [[0.298, -2.789, 0.93], [-0.557, -1.613, 0.58], [-1.753, -1.56, 0.636], [0.223, -0.572, 0.174], [-0.435, 0.588, -0.179], [0.297, 1.622, -0.569], [-0.328, 2.793, -0.927], [0.678, 3.772, -1.316], [0.172, 4.771, -1.623], [-0.334, -3.606, 1.26], [0.88, -3.089, 0.063], [0.996, -2.511, 1.717], [-1.511, 0.577, -0.113], [1.375, 1.617, -0.631]]}

Bonds of each atom but hydrogen, with their lengths:
C1: C2 1.495, H10 1.084, H11 1.086, H12 1.088
C2: C1 1.495, O3 1.198, O4 1.363
O3: C2 1.198
O4: C2 1.363, C5 1.380
C5: O4 1.380, C6 1.326, H13 1.078
C6: C5 1.326, O7 1.375, H14 1.080
O7: C6 1.375, N8 1.457
N8: O7 1.457, O9 1.161
O9: N8 1.161

Double bonds: C2=O3, C5=C6, N8=O9

SMILES: CC(=O)O/C=C/ON=O